**Dissociation curves, computed (isolated molecules, molecules kept rigid in the shapes that they have in contact, zero with the same shapes far apart, machine-learned potential, ±0.004 eV)**

C=CCC#CC and c1cc[nH]c1 (pyrrole), C···N:

{"distance_angstrom": 2.79, "energy_ev": -0.148}
{"distance_angstrom": 2.99, "energy_ev": -0.252}
{"distance_angstrom": 3.19, "energy_ev": -0.276}
{"distance_angstrom": 3.39, "energy_ev": -0.262}
{"distance_angstrom": 3.59, "energy_ev": -0.234}
{"distance_angstrom": 3.89, "energy_ev": -0.186}
{"distance_angstrom": 4.19, "energy_ev": -0.143}
{"distance_angstrom": 4.69, "energy_ev": -0.092}
{"distance_angstrom": 5.19, "energy_ev": -0.059}
{"distance_angstrom": 6.19, "energy_ev": -0.025}
{"distance_angstrom": 7.19, "energy_ev": -0.013}
{"distance_angstrom": 9.19, "energy_ev": -0.004}

NC(=S)CCF and NC=O (formamide), H···O:

{"distance_angstrom": 1.56, "energy_ev": -0.347}
{"distance_angstrom": 1.76, "energy_ev": -0.548}
{"distance_angstrom": 1.96, "energy_ev": -0.593}
{"distance_angstrom": 2.16, "energy_ev": -0.566}
{"distance_angstrom": 2.36, "energy_ev": -0.510}
{"distance_angstrom": 2.66, "energy_ev": -0.414}
{"distance_angstrom": 2.96, "energy_ev": -0.327}
{"distance_angstrom": 3.46, "energy_ev": -0.218}
{"distance_angstrom": 3.96, "energy_ev": -0.146}
{"distance_angstrom": 4.96, "energy_ev": -0.071}
{"distance_angstrom": 5.96, "energy_ev": -0.039}
{"distance_angstrom": 7.96, "energy_ev": -0.016}